## Binding of pairs of molecules, computed (gas phase, best geometry found, against the relaxed molecules far apart, ±0.004 eV)

pair                           binding energy (eV)
FN1CCCO1 with CC               0.090
CC(C)CBr with S                0.138
Clc1ccccc1 with C[N+](=O)[O-]  0.214